Isomers (calculated, gas phase, 298.15 K)

**C8H15FSi (±0.5 kcal/mol)**

| isomer | ΔH relative to the lowest isomer listed (kcal/mol) |
| --- | --- |
| C=C[C@@H](CF)C[C@H]([SiH3])C=C | 31.4 |
| CC#CC[C@@H](F)[Si](C)(C)C | 11.0 |
| C[Si](C)(C)[C@@H]1C=C(CF)C1 | 7.3 |
| C[Si](C)(C)/C=C/[C@@H]1C[C@@H]1F | 6.6 |
| C[Si](C)(C)/C=C(\F)C1CC1 | 0.0 |

**C5H10O2S2 (±0.19 kcal/mol)**

| isomer | ΔH relative to the lowest isomer listed (kcal/mol) |
| --- | --- |
| CS(=O)(=O)[C@@H]1CC[C@@H]1S | 3.2 |
| CS(=O)(=O)[C@@H]1CC[C@H]1S | 0.0 |

**C8H11FO2 (±0.2 kcal/mol)**

| isomer | ΔH relative to the lowest isomer listed (kcal/mol) |
| --- | --- |
| O=C(O)[C@@H]1CCC=C[C@@H]1CF | 1.3 |
| O=C(O)[C@@H]1CCC=C[C@H]1CF | 0.0 |

**C10H7F3N2 (±0.7 kcal/mol)**

| isomer | ΔH relative to the lowest isomer listed (kcal/mol) |
| --- | --- |
| N#CC/N=C/c1ccc(C(F)(F)F)cc1 | 22.1 |
| FC(F)(F)c1ccc(-c2ccn[nH]2)cc1 | 11.1 |
| FC(F)(F)c1ccc(-c2cc[nH]n2)cc1 | 9.6 |
| C=Cc1ccc2nc(C(F)(F)F)[nH]c2c1 | 9.0 |
| C=Cc1nc2ccc(C(F)(F)F)cc2[nH]1 | 2.3 |
| FC(F)(F)c1ccc(-c2cnc[nH]2)cc1 | 0.0 |